Heats of reaction (calculated, gas phase, 298.15 K, ±0.04 eV)

{"reaction": "NC(=O)C1(Cl)CSC1C(=O)Nc1cnoc1F + Cl (hydrogen chloride) -> NC(=O)C1CSC1C(=O)Nc1cnoc1F + ClCl (chlorine)", "type": "reverse of the chlorination of a saturated carbon", "reaction_enthalpy_ev": 1.178}
{"reaction": "CC1CSC1C(=O)Nc1cnoc1F + NC=O (formamide) -> NC(=O)C1CSC1C(=O)Nc1cnoc1F + C (methane)", "type": "reverse of the exchange of groups with methane", "reaction_enthalpy_ev": -0.449}
{"reaction": "NC(=O)C1CSC1C(=O)O + Nc1cnoc1F -> NC(=O)C1CSC1C(=O)Nc1cnoc1F + O (water)", "type": "reverse of the hydrolysis of the C(=O)-N bond", "reaction_enthalpy_ev": -0.303}
{"reaction": "N (ammonia) + O=C(O)C1CSC1C(=O)Nc1cnoc1F -> NC(=O)C1CSC1C(=O)Nc1cnoc1F + O (water)", "type": "reverse of the hydrolysis of the C(=O)-N bond", "reaction_enthalpy_ev": -0.203}
{"reaction": "NC(=O)C1CSC1C(=O)Nc1c([N+](=O)[O-])noc1F + O (water) -> NC(=O)C1CSC1C(=O)Nc1cnoc1F + O[N+](=O)[O-] (nitric acid)", "type": "reverse of the nitration of the aromatic ring with nitric acid", "reaction_enthalpy_ev": 0.862}
{"reaction": "NC(=O)C1C(Cl)SC1C(=O)Nc1cnoc1F + Cl (hydrogen chloride) -> NC(=O)C1CSC1C(=O)Nc1cnoc1F + ClCl (chlorine)", "type": "reverse of the chlorination of a saturated carbon", "reaction_enthalpy_ev": 1.233}
{"reaction": "NC(=O)C1CS(=O)C1C(=O)Nc1cnoc1F + O (water) -> NC(=O)C1CSC1C(=O)Nc1cnoc1F + OO (hydrogen peroxide)", "type": "reverse of the oxidation of the sulfur atom with hydrogen peroxide", "reaction_enthalpy_ev": 2.319}
{"reaction": "CC1SCC1C(N)=O + O=CNc1cnoc1F -> NC(=O)C1CSC1C(=O)Nc1cnoc1F + C (methane)", "type": "reverse of the exchange of groups with methane", "reaction_enthalpy_ev": -0.557}
{"reaction": "O=C(O)c1cc([N+](=O)[O-])c2nc([N+](=O)[O-])[nH]c2c1 + O (water) -> O=C(O)c1ccc2nc([N+](=O)[O-])[nH]c2c1 + O[N+](=O)[O-] (nitric acid)", "type": "reverse of the nitration of the aromatic ring with nitric acid", "reaction_enthalpy_ev": 0.971}
{"reaction": "CNC(=O)c1ccc2nc([N+](=O)[O-])[nH]c2c1 + O (water) -> O=C(O)c1ccc2nc([N+](=O)[O-])[nH]c2c1 + CN (methylamine)", "type": "reverse of the condensation of the acid with methylamine", "reaction_enthalpy_ev": 0.264}
{"reaction": "O=C(O)c1cc2[nH]c([N+](=O)[O-])nc2cc1Cl + Cl (hydrogen chloride) -> O=C(O)c1ccc2nc([N+](=O)[O-])[nH]c2c1 + ClCl (chlorine)", "type": "reverse of the chlorination of the aromatic ring", "reaction_enthalpy_ev": 0.953}
{"reaction": "COC(=O)c1ccc2nc([N+](=O)[O-])[nH]c2c1 + O (water) -> O=C(O)c1ccc2nc([N+](=O)[O-])[nH]c2c1 + CO (methanol)", "type": "reverse of the esterification with methanol", "reaction_enthalpy_ev": 0.225}
{"reaction": "O=[N+]([O-])c1nc2ccccc2[nH]1 + O=C=O (carbon dioxide) -> O=C(O)c1ccc2nc([N+](=O)[O-])[nH]c2c1", "type": "reverse of the loss of carbon dioxide", "reaction_enthalpy_ev": 0.191}
{"reaction": "O=C(O)c1ccc2nc([N+](=O)[O-])[nH]c2c1[N+](=O)[O-] + O (water) -> O=C(O)c1ccc2nc([N+](=O)[O-])[nH]c2c1 + O[N+](=O)[O-] (nitric acid)", "type": "reverse of the nitration of the aromatic ring with nitric acid", "reaction_enthalpy_ev": 0.946}
{"reaction": "Cc1ccc2nc([N+](=O)[O-])[nH]c2c1 + O=CO (formic acid) -> O=C(O)c1ccc2nc([N+](=O)[O-])[nH]c2c1 + C (methane)", "type": "reverse of the exchange of groups with methane", "reaction_enthalpy_ev": -0.406}
{"reaction": "Nc1nc2ccc(C(=O)O)cc2[nH]1 + 2 O (water) -> O=C(O)c1ccc2nc([N+](=O)[O-])[nH]c2c1 + 3 [H][H] (hydrogen)", "type": "reverse of the reduction of the nitro group with hydrogen", "reaction_enthalpy_ev": 5.231}
{"reaction": "COC(CCl)(OC)c1ccc(F)cc1 + Cl (hydrogen chloride) -> COC(C)(OC)c1ccc(F)cc1 + ClCl (chlorine)", "type": "reverse of the chlorination of a saturated carbon", "reaction_enthalpy_ev": 1.172}
{"reaction": "COC(C)(OC)c1ccc(F)cc1[N+](=O)[O-] + O (water) -> COC(C)(OC)c1ccc(F)cc1 + O[N+](=O)[O-] (nitric acid)", "type": "reverse of the nitration of the aromatic ring with nitric acid", "reaction_enthalpy_ev": 1.065}
{"reaction": "COC(C)(OCCl)c1ccc(F)cc1 + Cl (hydrogen chloride) -> COC(C)(OC)c1ccc(F)cc1 + ClCl (chlorine)", "type": "reverse of the chlorination of a saturated carbon", "reaction_enthalpy_ev": 1.347}
{"reaction": "COC(C)(OC)c1ccc(F)cc1Cl + Cl (hydrogen chloride) -> COC(C)(OC)c1ccc(F)cc1 + ClCl (chlorine)", "type": "reverse of the chlorination of the aromatic ring", "reaction_enthalpy_ev": 1.125}
{"reaction": "COC(C)(OC)c1ccc(F)c(Cl)c1 + Cl (hydrogen chloride) -> COC(C)(OC)c1ccc(F)cc1 + ClCl (chlorine)", "type": "reverse of the chlorination of the aromatic ring", "reaction_enthalpy_ev": 1.166}
{"reaction": "COC(C)(OC)c1ccc(F)c([N+](=O)[O-])c1 + O (water) -> COC(C)(OC)c1ccc(F)cc1 + O[N+](=O)[O-] (nitric acid)", "type": "reverse of the nitration of the aromatic ring with nitric acid", "reaction_enthalpy_ev": 1.025}
{"reaction": "CC (ethane) + COC(OC)c1ccc(F)cc1 -> COC(C)(OC)c1ccc(F)cc1 + C (methane)", "type": "reverse of the exchange of groups with methane", "reaction_enthalpy_ev": -0.301}
{"reaction": "COC(C)OC + Cc1ccc(F)cc1 -> COC(C)(OC)c1ccc(F)cc1 + C (methane)", "type": "reverse of the exchange of groups with methane", "reaction_enthalpy_ev": -0.259}
{"reaction": "O=C(CC(F)(F)F)C(Cl)CC[N+](=O)[O-] -> O=C(C=CC[N+](=O)[O-])CC(F)(F)F + Cl (hydrogen chloride)", "type": "reverse of the addition of hydrogen chloride to the C=C bond", "reaction_enthalpy_ev": 0.607}
{"reaction": "O=C(CC(Br)C[N+](=O)[O-])CC(F)(F)F -> O=C(C=CC[N+](=O)[O-])CC(F)(F)F + Br (hydrogen bromide)", "type": "reverse of the addition of hydrogen bromide to the C=C bond", "reaction_enthalpy_ev": 0.735}
{"reaction": "O=C(CC(F)(F)F)C(Br)C(Br)C[N+](=O)[O-] -> O=C(C=CC[N+](=O)[O-])CC(F)(F)F + BrBr (bromine)", "type": "reverse of the addition of bromine to the C=C bond", "reaction_enthalpy_ev": 1.056}
{"reaction": "O=C(C=CC[N+](=O)[O-])C(Cl)C(F)(F)F + Cl (hydrogen chloride) -> O=C(C=CC[N+](=O)[O-])CC(F)(F)F + ClCl (chlorine)", "type": "reverse of the chlorination of a saturated carbon", "reaction_enthalpy_ev": 0.988}
{"reaction": "O=C(CC(F)(F)F)C(Br)CC[N+](=O)[O-] -> O=C(C=CC[N+](=O)[O-])CC(F)(F)F + Br (hydrogen bromide)", "type": "reverse of the addition of hydrogen bromide to the C=C bond", "reaction_enthalpy_ev": 0.727}
{"reaction": "CC(=O)C=CC[N+](=O)[O-] + CC(F)(F)F -> O=C(C=CC[N+](=O)[O-])CC(F)(F)F + C (methane)", "type": "reverse of the exchange of groups with methane", "reaction_enthalpy_ev": 0.145}
{"reaction": "O=C(CC(F)(F)F)C1CC=CCC1C[N+](=O)[O-] -> O=C(C=CC[N+](=O)[O-])CC(F)(F)F + C=CC=C (1,3-butadiene)", "type": "reverse of the Diels-Alder reaction with 1,3-butadiene", "reaction_enthalpy_ev": 1.759}
{"reaction": "COC(O)(C=CC[N+](=O)[O-])CC(F)(F)F -> O=C(C=CC[N+](=O)[O-])CC(F)(F)F + CO (methanol)", "type": "reverse of the addition of methanol to the carbonyl group", "reaction_enthalpy_ev": 0.400}